# Reaction enthalpies from bond strengths (calculated, gas phase, 298.15 K, bond dissociation enthalpies in kcal/mol, ±0.5 kcal/mol)

C#Cc1conn1 + C (methane) → C#CC (propyne) + c1conn1; broken C-C in C#Cc1conn1 146.8, C-H in C (methane) 104.7; formed C-C in C#CC (propyne) 126.2, C-H in c1conn1 122.2; ΔH 251.5 - 248.4 = 3.1 kcal/mol

O=CCOC[N+](=O)[O-] + OO (hydrogen peroxide) → O=CC(O)OC[N+](=O)[O-] + O (water); broken C-H in O=CCOC[N+](=O)[O-] 85.6, O-O in OO (hydrogen peroxide) 50.1; formed C-O in O=CC(O)OC[N+](=O)[O-] 88.7, H-O in O (water) 118.6; ΔH 135.7 - 207.3 = -71.6 kcal/mol